Calculated positions (Å), a relaxed molecule. Atoms in the order of the SMILES, hydrogens last

atom x y z
C1 1.492 0.983 -2.716
C2 0.996 1.364 -1.684
C3 0.358 1.772 -0.433
C4 -1.047 1.171 -0.267
Si5 -1.125 -0.693 -0.441
C6 0.352 -1.490 0.431
C7 0.367 -1.147 1.879
O8 0.765 -0.109 2.351
O9 -0.173 -2.119 2.644
H10 1.934 0.663 -3.626
H11 0.983 1.461 0.405
H12 0.305 2.861 -0.401
H13 -1.731 1.608 -0.998
H14 -1.426 1.442 0.721
H15 -1.087 -1.123 -1.850
H16 -2.370 -1.194 0.178
H17 1.254 -1.094 -0.035
H18 0.311 -2.569 0.291
H19 -0.157 -1.786 3.549

Bonds of each atom but hydrogen, with their lengths:
C1: C2 1.207, H10 1.061
C2: C1 1.207, C3 1.462
C3: C2 1.462, C4 1.537, H11 1.091, H12 1.091
C4: C3 1.537, Si5 1.874, H13 1.092, H14 1.092
Si5: C4 1.874, C6 1.891, H15 1.474, H16 1.478
C6: Si5 1.891, C7 1.488, H17 1.090, H18 1.089
C7: C6 1.488, O8 1.208, O9 1.350
O8: C7 1.208
O9: C7 1.350, H19 0.964

Double bond: C7=O8
Triple bond: C1#C2

SMILES: C#CCC[SiH2]CC(=O)O